Reaction enthalpies from bond strengths (computed, isolated molecules, 298.15 K, bond dissociation enthalpies in kJ/mol, ±2 kJ/mol)

CC(C)(CN)CBr + F -> CC(C)(F)CBr + CN
Broken: C-C in CC(C)(CN)CBr 318.0, F-H in F 570.3
Formed: C-F in CC(C)(F)CBr 462.6, C-H in CN 387.8
ΔH = 888.3 - 850.4 = 37.9 kJ/mol

CS(=O)(=O)C=CC=N + O -> CS(=O)(=O)C=CC=NO + [H][H]
Broken: N-H in CS(=O)(=O)C=CC=N 384.3, O-H in O 496.4
Formed: N-O in CS(=O)(=O)C=CC=NO 265.8, H-H in [H][H] 435.4
ΔH = 880.7 - 701.2 = 179.5 kJ/mol

NCCNC[N+](=O)[O-] + Br -> O=[N+]([O-])CBr + NCCN
Broken: C-N in NCCNC[N+](=O)[O-] 365.4, Br-H in Br 364.7
Formed: C-Br in O=[N+]([O-])CBr 265.3, N-H in NCCN 415.8
ΔH = 730.1 - 681.1 = 49.0 kJ/mol

CCCCCC[N+](=O)[O-] + N -> N[N+](=O)[O-] + CCCCCC
Broken: N-C in CCCCCC[N+](=O)[O-] 261.8, N-H in N 448.6
Formed: N-N in N[N+](=O)[O-] 215.4, C-H in CCCCCC 424.0
ΔH = 710.4 - 639.4 = 71.0 kJ/mol